Reaction enthalpies from bond strengths (calculated, isolated molecules, 298.15 K, bond dissociation enthalpies in kcal/mol, from a machine-learned potential, ±0.5 kcal/mol)

C=CC1CC1Cc1ccccc1 + chlorine, ClCl -> C=CC1CC1Cc1ccc(Cl)cc1 + hydrogen chloride, Cl: ΔH -28.4 kcal/mol
  broken: C-H in C=CC1CC1Cc1ccccc1 112.8, Cl-Cl in chlorine, ClCl 57.8
  formed: C-Cl in C=CC1CC1Cc1ccc(Cl)cc1 96.0, H-Cl in hydrogen chloride, Cl 103.0

C=CC1CC1Cl + chloromethane, CCl -> methane, C + C=CC1(Cl)CC1Cl: ΔH -3.2 kcal/mol
  broken: H-C in C=CC1CC1Cl 95.1, C-Cl in chloromethane, CCl 83.6
  formed: H-C in methane, C 104.7, C-Cl in C=CC1(Cl)CC1Cl 77.2